Bond dissociation enthalpy by substituent, calculated (gas phase, 298.15 K, ±0.5 kcal/mol):

| substituent | molecule | product | bond dissociation enthalpy (kcal/mol) |
| --- | --- | --- | --- |
| H | CC(=O)C(=O)CC(F)(F)F | CC(=O)C(=O)[CH]C(F)(F)F + [H] | 97.4 |
| 4-pyridyl | O=C(Cc1ccncc1)C(=O)CC(F)(F)F | O=C([CH]C(F)(F)F)C(=O)Cc1ccncc1 + [H] | 97.4 |
| cyano | N#CCC(=O)C(=O)CC(F)(F)F | N#CCC(=O)C(=O)[CH]C(F)(F)F + [H] | 97.4 |
| 2-thienyl | O=C(Cc1cccs1)C(=O)CC(F)(F)F | O=C([CH]C(F)(F)F)C(=O)Cc1cccs1 + [H] | 97.6 |
| 2-furyl | O=C(Cc1ccco1)C(=O)CC(F)(F)F | O=C([CH]C(F)(F)F)C(=O)Cc1ccco1 + [H] | 97.7 |
| 2-oxopropyl | CC(=O)CCC(=O)C(=O)CC(F)(F)F | CC(=O)CCC(=O)C(=O)[CH]C(F)(F)F + [H] | 98.2 |

| substituent | molecule | product | bond dissociation enthalpy (kcal/mol) |
| --- | --- | --- | --- |
| carbamoyl | Cc1cccc(C(N)=O)c1 | Cc1cc[c]c(C(N)=O)c1 + [H] | 111.1 |
| methylthio | CSc1cccc(C)c1 | CSc1[c]ccc(C)c1 + [H] | 111.5 |
| cyclopropyl | Cc1cccc(C2CC2)c1 | Cc1cc[c]c(C2CC2)c1 + [H] | 112.3 |
| methyl | Cc1cccc(C)c1 | Cc1[c]ccc(C)c1 + [H] | 112.8 |
| carboxy | Cc1cccc(C(=O)O)c1 | Cc1cc[c]c(C(=O)O)c1 + [H] | 114.1 |
| trifluoromethyl | Cc1cccc(C(F)(F)F)c1 | Cc1cc[c]c(C(F)(F)F)c1 + [H] | 114.4 |
| chloro | Cc1cccc(Cl)c1 | Cc1cc[c]c(Cl)c1 + [H] | 114.8 |
| nitro | Cc1cccc([N+](=O)[O-])c1 | Cc1cc[c]c([N+](=O)[O-])c1 + [H] | 115.8 |

| substituent | molecule | product | bond dissociation enthalpy (kcal/mol) |
| --- | --- | --- | --- |
| trifluoromethyl | O=S(=O)(CO)NCC(F)(F)F | O=S(=O)([CH]O)NCC(F)(F)F + [H] | 94.0 |
| bromo | O=S(=O)(CO)NCBr | O=S(=O)([CH]O)NCBr + [H] | 94.0 |
| vinyl | C=CCNS(=O)(=O)CO | C=CCNS(=O)(=O)[CH]O + [H] | 94.3 |
| ethyl | CCCNS(=O)(=O)CO | CCCNS(=O)(=O)[CH]O + [H] | 94.4 |
| fluoro | O=S(=O)(CO)NCF | O=S(=O)([CH]O)NCF + [H] | 94.4 |
| mercapto | O=S(=O)(CO)NCS | O=S(=O)([CH]O)NCS + [H] | 94.5 |
| acetamido | CC(=O)NCNS(=O)(=O)CO | CC(=O)NCNS(=O)(=O)[CH]O + [H] | 94.8 |
| hydroxy | O=S(=O)(CO)NCO | O=S(=O)([CH]O)NCO + [H] | 95.1 |